Electron affinities of radicals, calculated (gas phase, 298.15 K, machine-learned potential, ±0.5 kcal/mol)

| radical | anion | electron affinity (kcal/mol) |
| --- | --- | --- |
| CC(C)(C)[C](N)C(=O)OCC(F)(F)F | CC(C)(C)[C-](N)C(=O)OCC(F)(F)F | 31.6 |
| CC(C)(C)C([NH])C(=O)OCC(F)(F)F | CC(C)(C)C([NH-])C(=O)OCC(F)(F)F | 37.3 |
| CC(C)(C)C=C[O] | CC(C)(C)C=C[O-] | 43.2 |
| CSC1=Cc2cccc(CO)c2[N]1 | CSc1cc2cccc(CO)c2[n-]1 | 68.6 |
| N#C[N]C(=O)NB(O)O | N#C[N-]C(=O)NB(O)O | 96.1 |
| N#CNC(=O)[N]B(O)O | N#CNC(=O)[N-]B(O)O | 97.0 |
| N#CNC(=O)NB([O])O | N#CNC(=O)NB([O-])O | 98.9 |